Computed conformers (gas phase, atoms numbered as in the SMILES, hydrogens last, machine-learned potential, ±0.1 kcal/mol):

CNc1cc(S(C)(=O)=O)c(C)nn1:

conformer: shape | ΔE (kcal/mol)
1: C1-N2-C3-C4 -170°; C4-C5-S6-C7 -105° | 0.00
2: C1-N2-C3-C4 -16°; C4-C5-S6-C7 -106° | 0.08
3: C1-N2-C3-C4 14°; C4-C5-S6-C7 -105° | 0.17
4: C1-N2-C3-C4 171°; C4-C5-S6-C7 -2° | 2.84
5: C1-N2-C3-C4 -19°; C4-C5-S6-C7 -5° | 2.89

CNc1cc(S(C)(=O)=O)c2c(F)ncc(O)c2n1:

1: C1-N2-C3-C4 -176°; C4-C5-S6-C7 -116°; C14-C15-O16-H28 180°; hydrogen bond O16-H···N18 2.08 Å | 0.00
2: C1-N2-C3-C4 5°; C4-C5-S6-C7 116°; C14-C15-O16-H28 -180°; hydrogen bond O16-H···N18 2.08 Å | 1.21

CNc1cc(S(C)(=O)=O)nc2csc(N[C@H](OC)[N+](=O)[O-])c12:

1: C1-N2-C3-C4 -9°; C4-C5-S6-C7 168°; S13-C14-N15-C16 -89°; C14-N15-C16-O17 -172°; N15-C16-O17-C18 175° | 0.00
2: C1-N2-C3-C4 -9°; C4-C5-S6-C7 -146°; S13-C14-N15-C16 -89°; C14-N15-C16-O17 -172°; N15-C16-O17-C18 174° | 0.00
3: C1-N2-C3-C4 -2°; C4-C5-S6-C7 -151°; S13-C14-N15-C16 77°; C14-N15-C16-O17 -83°; N15-C16-O17-C18 169° | 0.25
4: C1-N2-C3-C4 5°; C4-C5-S6-C7 -156°; S13-C14-N15-C16 -76°; C14-N15-C16-O17 -74°; N15-C16-O17-C18 159° | 2.25

CNc1cc(S(N)(=O)=O)c(N(C)c2nnn[nH]2)cc1C(N)=O:

1: C1-N2-C3-C4 -3°; C4-C5-S6-N7 129°; C5-S6-N7-H28 58°; C5-C10-N11-C12 121°; C10-N11-C13-N14 -119°; hydrogen bond N2-H···O22 1.88 Å; hydrogen bond N17-H···O8 1.98 Å | 0.00
2: C1-N2-C3-C4 -4°; C4-C5-S6-N7 -131°; C5-S6-N7-H28 -58°; C5-C10-N11-C12 -122°; C10-N11-C13-N14 121°; hydrogen bond N2-H···O22 1.86 Å; hydrogen bond N17-H···O8 1.99 Å | 0.81
3: C1-N2-C3-C4 1°; C4-C5-S6-N7 -125°; C5-S6-N7-H28 -64°; C5-C10-N11-C12 97°; C10-N11-C13-N14 -161°; hydrogen bond N2-H···O22 1.86 Å | 2.89
4: C1-N2-C3-C4 -5°; C4-C5-S6-N7 -3°; C5-S6-N7-H28 -117°; C5-C10-N11-C12 -110°; C10-N11-C13-N14 123°; hydrogen bond N2-H···O22 1.85 Å; hydrogen bond N17-H···O9 2.13 Å | 3.50
5: C1-N2-C3-C4 14°; C4-C5-S6-N7 -127°; C5-S6-N7-H28 -92°; C5-C10-N11-C12 -119°; C10-N11-C13-N14 127°; hydrogen bond N17-H···O9 2.06 Å | 5.01

CNc1cc(SC)nc(F)n1:

1: C1-N2-C3-C4 0°; C4-C5-S6-C7 -180° | 0.00
2: C1-N2-C3-C4 -176°; C4-C5-S6-C7 -179° | 0.55

CNc1cc([N+](=O)[O-])c(C=O)cc1C(C)(C)CN(C)C:

1: C1-N2-C3-C4 -8°; C4-C5-N6-O7 -33°; C5-C9-C10-O11 173°; C12-C13-C14-C15 -120°; C13-C14-C17-N18 79°; hydrogen bond N2-H···N18 1.82 Å | 0.00
2: C1-N2-C3-C4 10°; C4-C5-N6-O7 -31°; C5-C9-C10-O11 174°; C12-C13-C14-C15 11°; C13-C14-C17-N18 -62°; hydrogen bond N2-H···N18 1.90 Å | 0.20
3: C1-N2-C3-C4 7°; C4-C5-N6-O7 -99°; C5-C9-C10-O11 5°; C12-C13-C14-C15 4°; C13-C14-C17-N18 -77°; hydrogen bond N2-H···N18 1.82 Å | 3.22
4: C1-N2-C3-C4 9°; C4-C5-N6-O7 -148°; C5-C9-C10-O11 -173°; C12-C13-C14-C15 -1°; C13-C14-C17-N18 -60° | 4.10
5: C1-N2-C3-C4 10°; C4-C5-N6-O7 32°; C5-C9-C10-O11 -173°; C12-C13-C14-C15 1°; C13-C14-C17-N18 172° | 4.70